**Enthalpies of isomers, computed (gas phase, 298.15 K)**

C18H27N3 (±4 kJ/mol):

isomer                                             enthalpy above the lowest of these (kJ/mol)
c1nncc2c1CC[C@@H](C[C@@H]1C[C@H]3CCCC[C@H]3CN1)C2  0.0
c1cc(CN[C@@H]2CCCN2)c2c(c1)[C@H](NC1CC1)CCC2       80.3

C9H11F (±0.8 kJ/mol):

isomer                    enthalpy above the lowest of these (kJ/mol)
CC#C[C@@H]1C=CCC[C@H]1F   0.0
CC#C[C@@H]1C=CCC[C@@H]1F  4.3